# Calculated vibrations (isolated molecules, harmonic)

## O=C(Cc1c(CO)cccc1O[C@H]1CCCN1)c1cc[nH]n1, C16H19N3O3

Harmonic vibrations (cm^-1): 23, 32, 42, 50, 71, 80, 85, 102, 129, 137, 157, 197, 204, 221, 251, 288, 309, 366, 379, 412, 452, 488, 490, 521, 543, 550, 552, 556, 574, 600, 622, 648, 663, 698, 729, 742, 780, 790, 801, 828, 868, 876, 889, 889, 893, 909, 933, 944, 944, 961, 975, 978, 983, 1003, 1043, 1052, 1064, 1076, 1092, 1106, 1119, 1125, 1144, 1187, 1201, 1204, 1213, 1216, 1224, 1237, 1266, 1291, 1298, 1307, 1309, 1333, 1346, 1353, 1358, 1360, 1380, 1403, 1406, 1456, 1458, 1475, 1480, 1484, 1502, 1505, 1508, 1513, 1535, 1536, 1559, 1635, 1649, 1730, 2998, 3009, 3050, 3065, 3067, 3073, 3089, 3092, 3121, 3130, 3139, 3181, 3197, 3222, 3268, 3291, 3603, 3674, 3687
Zero-point energy: 212.9 kcal/mol
Entropy at 298.15 K (vibrations below 60 cm^-1 counted as 60): 604.0 J/(mol K)
Rotational constants (GHz): 0.362, 0.262, 0.166

## C=COS(=O)(=O)O, C2H4O4S

Harmonic vibrations (cm^-1): 56, 90, 209, 297, 386, 408, 434, 510, 557, 607, 710, 807, 882, 901, 971, 1010, 1147, 1179, 1246, 1336, 1424, 1490, 1698, 3180, 3232, 3284, 3787
Zero-point energy: 45.5 kcal/mol
Entropy at 298.15 K (vibrations below 60 cm^-1 counted as 60): 356.6 J/(mol K)
Rotational constants (GHz): 4.744, 1.620, 1.589

## COc1nc(N)c(C)[nH]1, C5H9N3O

Harmonic vibrations (cm^-1): 60, 89, 154, 177, 202, 210, 248, 251, 342, 395, 453, 537, 653, 656, 658, 729, 815, 883, 994, 1024, 1072, 1098, 1164, 1190, 1223, 1233, 1242, 1307, 1404, 1438, 1473, 1493, 1497, 1504, 1511, 1526, 1628, 1655, 1709, 3031, 3057, 3088, 3135, 3144, 3174, 3506, 3577, 3682
Zero-point energy: 93.3 kcal/mol
Entropy at 298.15 K (vibrations below 60 cm^-1 counted as 60): 401.9 J/(mol K)
Rotational constants (GHz): 3.344, 1.159, 0.874

## CN(CCN)C(=O)CS(C)(=O)=O, C6H14N2O3S

Harmonic vibrations (cm^-1): 52, 61, 84, 98, 136, 145, 179, 191, 196, 234, 278, 292, 304, 349, 367, 426, 443, 464, 501, 527, 613, 666, 725, 765, 825, 880, 899, 917, 924, 984, 992, 1009, 1083, 1106, 1118, 1150, 1172, 1186, 1207, 1243, 1268, 1332, 1356, 1363, 1369, 1394, 1424, 1436, 1453, 1463, 1469, 1472, 1499, 1506, 1509, 1542, 1674, 1707, 3024, 3042, 3062, 3073, 3088, 3098, 3120, 3135, 3166, 3172, 3172, 3179, 3494, 3584
Zero-point energy: 136.4 kcal/mol
Entropy at 298.15 K (vibrations below 60 cm^-1 counted as 60): 487.3 J/(mol K)
Rotational constants (GHz): 1.366, 0.559, 0.543

## COc1ccccc1C(C)=O, C9H10O2

Harmonic vibrations (cm^-1): 34, 91, 120, 193, 220, 232, 287, 294, 349, 396, 429, 517, 539, 595, 601, 606, 715, 749, 771, 821, 869, 975, 983, 1002, 1049, 1064, 1073, 1096, 1150, 1181, 1182, 1213, 1265, 1285, 1323, 1332, 1400, 1466, 1474, 1482, 1494, 1508, 1517, 1528, 1629, 1647, 1733, 3027, 3058, 3099, 3136, 3158, 3164, 3189, 3203, 3215, 3228
Zero-point energy: 107.2 kcal/mol
Entropy at 298.15 K (vibrations below 60 cm^-1 counted as 60): 413.8 J/(mol K)
Rotational constants (GHz): 1.379, 1.158, 0.641